**Reaction energies (calculated, isolated molecules, 298.15 K, ±2 to 6 kJ/mol)**

| reaction | type | ΔH (kJ/mol) | Gibbs energy of reaction (kJ/mol) |
| --- | --- | --- | --- |
| C#Cc1ncno1 + ClCl (chlorine) → C#Cc1nc(Cl)no1 + Cl (hydrogen chloride) | chlorination of the aromatic ring | -104.8 | -102.8 |
| C#Cc1ncno1 + C (methane) → C#C (acetylene) + Cc1ncno1 | exchange of groups with methane | -2.7 | -5.2 |
| C#Cc1ncno1 + [H][H] (hydrogen) → C=Cc1ncno1 | hydrogenation of the C#C bond to C=C | -199.4 | -162.2 |
| C#Cc1ncno1 + O[N+](=O)[O-] (nitric acid) → C#Cc1nc([N+](=O)[O-])no1 + O (water) | nitration of the aromatic ring with nitric acid | -69.8 | -65.2 |
| C#Cc1ncns1 + [H][H] (hydrogen) → C=Cc1ncns1 | hydrogenation of the C#C bond to C=C | -188.7 | -151.7 |
| C#Cc1ncns1 + O[N+](=O)[O-] (nitric acid) → C#Cc1nc([N+](=O)[O-])ns1 + O (water) | nitration of the aromatic ring with nitric acid | -84.0 | -79.1 |
| C#Cc1ncns1 + ClCl (chlorine) → C#Cc1nc(Cl)ns1 + Cl (hydrogen chloride) | chlorination of the aromatic ring | -112.0 | -110.0 |
| C#Cc1ncon1 + O[N+](=O)[O-] (nitric acid) → C#Cc1noc([N+](=O)[O-])n1 + O (water) | nitration of the aromatic ring with nitric acid | -59.9 | -55.4 |
| C#Cc1ncon1 + ClCl (chlorine) → C#Cc1noc(Cl)n1 + Cl (hydrogen chloride) | chlorination of the aromatic ring | -104.1 | -102.1 |
| C#Cc1ncon1 + [H][H] (hydrogen) → C=Cc1ncon1 | hydrogenation of the C#C bond to C=C | -198.2 | -160.6 |
| C#Cc1nn(C(N)=O)nc1NC1(OC(=O)c2ccccc2)CC1C + ClCl (chlorine) → C#Cc1nn(C(N)=O)nc1NC1(OC(=O)c2ccccc2)CC1CCl + Cl (hydrogen chloride) | chlorination of a saturated carbon | -117.3 | -114.4 |
| C#Cc1nn(C(N)=O)nc1NC1(OC(=O)c2ccccc2)CC1C + O[N+](=O)[O-] (nitric acid) → C#Cc1nn(C(N)=O)nc1NC1(OC(=O)c2ccccc2[N+](=O)[O-])CC1C + O (water) | nitration of the aromatic ring with nitric acid | -101.1 | -91.7 |
| C#Cc1nn(C(N)=O)nc1NC1(OC(=O)c2ccccc2)CC1C + ClCl (chlorine) → C#Cc1nn(C(N)=O)nc1NC1(OC(=O)c2ccccc2)C(C)C1Cl + Cl (hydrogen chloride) | chlorination of a saturated carbon | -109.0 | -106.7 |
| C#Cc1nn(C(N)=O)nc1NC1(OC(=O)c2ccccc2)CC1C + O (water) → C#Cc1nn(C(=O)O)nc1NC1(OC(=O)c2ccccc2)CC1C + N (ammonia) | hydrolysis of the C(=O)-N bond | 31.1 | 32.1 |
| C#Cc1nn(C(N)=O)nc1NC1(OC(=O)c2ccccc2)CC1C + ClCl (chlorine) → C#Cc1nn(C(N)=O)nc1NC1(OC(=O)c2cccc(Cl)c2)CC1C + Cl (hydrogen chloride) | chlorination of the aromatic ring | -119.8 | -117.0 |
| C#Cc1nn(C(N)=O)nc1NC1(OC(=O)c2ccccc2)CC1C + [H][H] (hydrogen) → C#Cc1nn(C(N)=O)nc1NC(CCC)OC(=O)c1ccccc1 | opening of the three-membered ring with hydrogen | -144.2 | -112.6 |
| C#Cc1nn(C(N)=O)nc1NC1(OC(=O)c2ccccc2)CC1C + C (methane) → C#Cc1nn(C(N)=O)nc1NC1(OC=O)CC1C + Cc1ccccc1 (toluene) | exchange of groups with methane | 47.5 | 30.6 |
| C#Cc1nn(C(N)=O)nc1NC1(OC(=O)c2ccccc2)CC1C + ClCl (chlorine) → C#Cc1nn(C(N)=O)nc1NC1(OC(=O)c2ccccc2Cl)CC1C + Cl (hydrogen chloride) | chlorination of the aromatic ring | -101.4 | -97.5 |
| C#Cc1nn(C)nc1S + ClCl (chlorine) → C#Cc1nn(CCl)nc1S + Cl (hydrogen chloride) | chlorination of a saturated carbon | -107.4 | -103.1 |
| C#Cc1nn(C)nc1S + C (methane) → C#C (acetylene) + Cc1nn(C)nc1S | exchange of groups with methane | 23.6 | 19.5 |
| C#Cc1nn(C)nc1S + [H][H] (hydrogen) → C=Cc1nn(C)nc1S | hydrogenation of the C#C bond to C=C | -179.6 | -142.6 |
| C#Cc1nn[nH]c1OCCC(C)(C)C + [H][H] (hydrogen) → C=Cc1nn[nH]c1OCCC(C)(C)C | hydrogenation of the C#C bond to C=C | -171.7 | -137.3 |
| C#Cc1nn[nH]c1OCCC(C)(C)C + ClCl (chlorine) → C#Cc1nn[nH]c1OCC(Cl)C(C)(C)C + Cl (hydrogen chloride) | chlorination of a saturated carbon | -123.4 | -119.7 |
| C#Cc1nn[nH]c1OCCC(C)(C)C + C (methane) → C#Cc1nn[nH]c1OCCC(C)C + CC (ethane) | exchange of groups with methane | 18.7 | 12.6 |
| C#Cc1nn[nH]c1OCCC(C)(C)C + ClCl (chlorine) → C#Cc1nn[nH]c1OCCC(C)(C)CCl + Cl (hydrogen chloride) | chlorination of a saturated carbon | -118.4 | -115.0 |
| C#Cc1nn[nH]c1OCCC(C)(C)C + C (methane) → C#Cc1nn[nH]c1OCCC + CC(C)C (isobutane) | exchange of groups with methane | 16.7 | 6.8 |
| C#Cc1nnc(C(F)(F)F)[nH]1 + [H][H] (hydrogen) → C=Cc1nnc(C(F)(F)F)[nH]1 | hydrogenation of the C#C bond to C=C | -190.6 | -153.9 |
| C#Cc1nnc(C(F)(F)F)[nH]1 + C (methane) → C#Cc1nnc(C)[nH]1 + FC(F)F (fluoroform) | exchange of groups with methane | -14.6 | -22.9 |
| C#Cc1nnc(C(F)(F)F)[nH]1 + C (methane) → C#C (acetylene) + Cc1nnc(C(F)(F)F)[nH]1 | exchange of groups with methane | 8.1 | 6.5 |
| C#Cc1nnc(CNC(C)=O)nc1NC(=O)CC#N + ClCl (chlorine) → C#Cc1nnc(C(Cl)NC(C)=O)nc1NC(=O)CC#N + Cl (hydrogen chloride) | chlorination of a saturated carbon | -113.6 | -109.4 |
| C#Cc1nnc(CNC(C)=O)nc1NC(=O)CC#N + C (methane) → C#Cc1nnc(CNC(C)=O)nc1NC=O + CCC#N | exchange of groups with methane | 10.6 | -4.2 |
| C#Cc1nnc(CNC(C)=O)nc1NC(=O)CC#N + O (water) → C#Cc1nnc(CN)nc1NC(=O)CC#N + CC(=O)O (acetic acid) | hydrolysis of the C(=O)-N bond | 21.9 | 13.7 |
| C#Cc1nnc(CNC(C)=O)nc1NC(=O)CC#N + O (water) → C#Cc1nnc(CNC(C)=O)nc1NC(=O)CC(N)=O | addition of water to the C≡N bond | -103.9 | -52.2 |
| C#Cc1nnc(CNC(C)=O)nc1NC(=O)CC#N + O (water) → C#Cc1nnc(CNC(C)=O)nc1N + N#CCC(=O)O | hydrolysis of the C(=O)-N bond | -18.7 | -34.3 |
| C#Cc1nnc(CNC(C)=O)nc1NC(=O)CC#N + ClCl (chlorine) → C#Cc1nnc(CNC(C)=O)nc1NC(=O)C(Cl)C#N + Cl (hydrogen chloride) | chlorination of a saturated carbon | -80.5 | -76.5 |
| C#Cc1nnc(CNC(C)=O)nc1NC(=O)CC#N + [H][H] (hydrogen) → C=Cc1nnc(CNC(C)=O)nc1NC(=O)CC#N | hydrogenation of the C#C bond to C=C | -188.2 | -150.1 |
| C#Cc1nnc(Cl)n1C(C)c1nccn1CN + O[N+](=O)[O-] (nitric acid) → C#Cc1nnc(Cl)n1C(C)c1nc([N+](=O)[O-])cn1CN + O (water) | nitration of the aromatic ring with nitric acid | -118.4 | -111.1 |
| C#Cc1nnc(Cl)n1C(C)c1nccn1CN + ClCl (chlorine) → C#Cc1nnc(Cl)n1C(C)(Cl)c1nccn1CN + Cl (hydrogen chloride) | chlorination of a saturated carbon | -90.2 | -83.2 |
| C#Cc1nnc(Cl)n1C(C)c1nccn1CN + [H][H] (hydrogen) → C=Cc1nnc(Cl)n1C(C)c1nccn1CN | hydrogenation of the C#C bond to C=C | -184.2 | -147.0 |
| C#Cc1nnc(Cl)n1C(C)c1nccn1CN + O[N+](=O)[O-] (nitric acid) → C#Cc1nnc(Cl)n1C(C)c1ncc([N+](=O)[O-])n1CN + O (water) | nitration of the aromatic ring with nitric acid | -112.4 | -103.2 |
| C#Cc1nnc(Cl)n1C(C)c1nccn1CN + ClCl (chlorine) → C#Cc1nnc(Cl)n1C(C)c1nc(Cl)cn1CN + Cl (hydrogen chloride) | chlorination of the aromatic ring | -115.9 | -112.8 |
| C#Cc1nnc(Cl)n1C(C)c1nccn1CN + ClCl (chlorine) → C#Cc1nnc(Cl)n1C(C)c1ncc(Cl)n1CN + Cl (hydrogen chloride) | chlorination of the aromatic ring | -112.5 | -109.2 |
| C#Cc1nnc(Cl)n1C(C)c1nccn1CN + ClCl (chlorine) → C#Cc1nnc(Cl)n1C(C)c1nccn1C(N)Cl + Cl (hydrogen chloride) | chlorination of a saturated carbon | -121.6 | -117.7 |
| C#Cc1nnc(Cl)n1C(C)c1nccn1CN + C (methane) → C#C (acetylene) + Cc1nnc(Cl)n1C(C)c1nccn1CN | exchange of groups with methane | 7.1 | 7.1 |
| C#Cc1nnc(O)s1 + C (methane) → C#C (acetylene) + Cc1nnc(O)s1 | exchange of groups with methane | 10.7 | 9.4 |
| C#Cc1nnc(O)s1 + [H][H] (hydrogen) → C=Cc1nnc(O)s1 | hydrogenation of the C#C bond to C=C | -191.9 | -154.7 |
| C#Cc1nnc2noc([Si](C)(C)C)c2c1C=C + C (methane) → C#C (acetylene) + C=Cc1c(C)nnc2noc([Si](C)(C)C)c12 | exchange of groups with methane | 21.5 | 21.4 |
| C#Cc1nnc2noc([Si](C)(C)C)c2c1C=C + BrBr (bromine) → C#Cc1nnc2noc([Si](C)(C)C)c2c1C(Br)CBr | addition of bromine to the C=C bond | -109.4 | -58.2 |
| C#Cc1nnc2noc([Si](C)(C)C)c2c1C=C + O (water) → C#Cc1nnc2noc([Si](C)(C)C)c2c1CCO | addition of water to the C=C bond | -40.9 | 7.8 |
| C#Cc1nnc2noc([Si](C)(C)C)c2c1C=C + Br (hydrogen bromide) → C#Cc1nnc2noc([Si](C)(C)C)c2c1CCBr | addition of hydrogen bromide to the C=C bond | -74.9 | -27.5 |
| C#Cc1nnc2noc([Si](C)(C)C)c2c1C=C + C=CC=C (1,3-butadiene) → C#Cc1nnc2noc([Si](C)(C)C)c2c1C1CC=CCC1 | Diels-Alder reaction with 1,3-butadiene | -167.3 | -103.3 |
| C#Cc1nnc2noc([Si](C)(C)C)c2c1C=C + ClCl (chlorine) → C#Cc1nnc2noc([Si](C)(C)CCl)c2c1C=C + Cl (hydrogen chloride) | chlorination of a saturated carbon | -103.1 | -100.3 |
| C#Cc1nnc2noc([Si](C)(C)C)c2c1C=C + C (methane) → C#Cc1nnc2noc([Si](C)(C)C)c2c1C + C=C (ethylene) | exchange of groups with methane | 17.3 | 11.7 |
| C#Cc1nnc2noc([Si](C)(C)C)c2c1C=C + O (water) → C#Cc1nnc2noc([Si](C)(C)C)c2c1C(C)O | addition of water to the C=C bond | -50.0 | 0.4 |
| C#Cc1nncc(C(C)C)c1C(=O)Oc1cnc(Br)nc1 + O[N+](=O)[O-] (nitric acid) → C#Cc1nnc([N+](=O)[O-])c(C(C)C)c1C(=O)Oc1cnc(Br)nc1 + O (water) | nitration of the aromatic ring with nitric acid | -92.1 | -84.8 |
| C#Cc1nncc(C(C)C)c1C(=O)Oc1cnc(Br)nc1 + ClCl (chlorine) → C#Cc1nnc(Cl)c(C(C)C)c1C(=O)Oc1cnc(Br)nc1 + Cl (hydrogen chloride) | chlorination of the aromatic ring | -114.5 | -109.9 |
| C#Cc1nncc(C(C)C)c1C(=O)Oc1cnc(Br)nc1 + [H][H] (hydrogen) → C=Cc1nncc(C(C)C)c1C(=O)Oc1cnc(Br)nc1 | hydrogenation of the C#C bond to C=C | -181.9 | -145.4 |
| C#Cc1nncc(C(C)C)c1C(=O)Oc1cnc(Br)nc1 + ClCl (chlorine) → C#Cc1nncc(C(C)(C)Cl)c1C(=O)Oc1cnc(Br)nc1 + Cl (hydrogen chloride) | chlorination of a saturated carbon | -121.7 | -114.0 |
| C#Cc1nncc(C(C)C)c1C(=O)Oc1cnc(Br)nc1 + ClCl (chlorine) → C#Cc1nncc(C(C)CCl)c1C(=O)Oc1cnc(Br)nc1 + Cl (hydrogen chloride) | chlorination of a saturated carbon | -116.5 | -111.6 |
| C#Cc1nncc(C(C)C)c1C(=O)Oc1cnc(Br)nc1 + O (water) → C#Cc1nncc(C(C)C)c1C(=O)O + Oc1cnc(Br)nc1 | hydrolysis of the C(=O)-O bond | -6.2 | -16.7 |
| C#Cc1nncc(C(C)C)c1C(=O)Oc1cnc(Br)nc1 + ClCl (chlorine) → C#Cc1nncc(C(C)C)c1C(=O)Oc1cnc(Br)nc1Cl + Cl (hydrogen chloride) | chlorination of the aromatic ring | -124.5 | -120.9 |
| C#Cc1nncc(C(C)C)c1C(=O)Oc1cnc(Br)nc1 + Cl (hydrogen chloride) → C#Cc1nncc(C(C)C)c1C(=O)Oc1cnc(Cl)nc1 + Br (hydrogen bromide) | exchange of bromine for chlorine | 1.7 | 1.1 |